Tree of single atoms of H, O and S, H4S4O4, computed

Start (Å):
S (0.09, -0.02, 0.06); O (-0.00, 1.26, -0.09); H (-0.10, 2.50, 0.04); S (0.04, 3.67, -0.11); O (0.06, 5.02, 0.12); H (-0.00, 6.12, -0.14); S (-2.67, 2.60, 0.01); O (-1.42, 2.23, -0.02); H (1.42, 2.14, -0.10); S (2.60, 2.60, -0.10); O (-1.80, 4.89, -0.04); H (1.71, 4.85, 0.01)

Relaxed: H2SO2, S2O2 and H2S (hydrogen sulfide)
Energy released: 25.1 eV, ±2%

Relaxed positions (Å):
S -0.64 0.79 -0.36
O 0.45 1.19 -1.28
H -1.35 5.13 1.85
S -0.74 4.27 0.99
O 0.48 5.33 0.83
H 1.23 4.85 0.41
S -2.39 1.59 -0.98
O -3.43 1.25 -0.00
H 1.89 2.73 -1.15
S 2.80 3.62 -0.73
O -1.57 4.26 -0.21
H 3.19 2.84 0.27